Electron affinities of radicals (calculated, gas phase, 298.15 K, from a machine-learned potential, ±2 kJ/mol)

radical: anion; electron affinity (kJ/mol)
CC(C)[CH]C(=O)C=CCF: CC(C)[CH-]C(=O)C=CCF; 207
CC(C)[CH]C(=O)C=CCCO: CC(C)[CH-]C(=O)C=CCCO; 230
CC(C)CC(=O)C=CCC[O]: CC(C)CC(=O)C=CCC[O-]; 234
CC(C)[CH]C(=O)C=Cc1ccc(C#N)cc1: CC(C)[CH-]C(=O)C=Cc1ccc(C#N)cc1; 238